A distorted molecule: calculated positions (Å), relaxed positions (Å), forces (eV/Å, ±0.009) and work on the way back, half of force times distance (eV); atoms in the order of the SMILES, hydrogens last

**N=C(CC(F)(F)F)OC[C@@H]1CO1**

atom  x (Å)   y (Å)   z (Å)   x0 (Å)  y0 (Å)  z0 (Å)  Fx (eV/Å)  Fy (eV/Å)  Fz (eV/Å)  work (eV)
N1    0.476   1.033   1.350   0.476   1.033   1.350   0.006      0.039      -0.032     0.000
C2    0.105   -0.161  1.144   0.105   -0.161  1.144   -0.001     -0.091     0.017      0.000
C3    0.682   -1.416  1.749   0.682   -1.416  1.749   -0.390     -0.305     -0.061     0.000
C4    2.005   -1.787  1.127   2.005   -1.787  1.127   -3.229     -2.734     -0.593     0.000
F5    1.918   -1.921  -0.195  1.918   -1.921  -0.195  -0.314     -0.330     -0.595     0.000
F6    2.448   -2.946  1.626   2.448   -2.946  1.626   -0.106     -0.730     0.119      0.000
F7    2.869   -0.938  1.356   2.944   -0.864  1.375   4.067      4.059      1.087      0.313
O8    -0.901  -0.467  0.310   -0.901  -0.467  0.310   0.002      0.030      -0.002     0.000
C9    -1.531  0.638   -0.354  -1.531  0.638   -0.354  0.012      -0.005     0.023      0.000
C10   -0.723  1.120   -1.514  -0.723  1.120   -1.514  0.006      0.014      -0.032     0.000
C11   -1.404  1.662   -2.688  -1.404  1.662   -2.688  -0.002     -0.035     0.030      0.000
O12   -0.840  0.350   -2.712  -0.840  0.350   -2.712  -0.006     0.024      0.011      0.000
H13   1.244   1.058   2.010   1.244   1.058   2.010   -0.006     0.005      0.027      0.000
H14   0.851   -1.279  2.815   0.851   -1.279  2.815   0.013      0.003      -0.007     0.000
H15   0.000   -2.249  1.598   0.000   -2.249  1.598   -0.046     0.054      0.038      0.000
H16   -1.690  1.443   0.362   -1.690  1.443   0.362   0.004      0.003      -0.002     0.000
H17   -2.479  0.244   -0.707  -2.479  0.244   -0.707  -0.016     -0.001     -0.005     0.000
H18   0.282   1.457   -1.291  0.282   1.457   -1.291  -0.010     -0.010     -0.004     0.000
H19   -0.899  2.394   -3.303  -0.899  2.394   -3.303  0.012      0.010      -0.017     0.000
H20   -2.487  1.692   -2.705  -2.487  1.692   -2.705  0.002      0.001      -0.002     0.000

Sum of the work: 0.313 eV. Energy above the relaxed shape: 0.279 eV